A relaxed molecule, computed positions (Å). Atoms in the order of the SMILES, hydrogens last

C=CCS/C=C/CO:

Bonds of each atom but hydrogen, with their lengths:
C1: C2 1.332, H9 1.083, H10 1.080
C2: C1 1.332, C3 1.490, H11 1.084
C3: C2 1.490, S4 1.818, H12 1.089, H13 1.089
S4: C3 1.818, C5 1.747
C5: S4 1.747, C6 1.337, H14 1.084
C6: C5 1.337, C7 1.493, H15 1.084
C7: C6 1.493, O8 1.424, H16 1.094, H17 1.089
O8: C7 1.424, H18 0.961

Angles: C1–C2–C3 124°, C2–C3–S4 112°, C3–S4–C5 100°, S4–C5–C6 124°, C5–C6–C7 122°, C6–C7–O8 112°

C5=C6 E: S4 and C7 on opposite sides

18
C=CCS/C=C/CO
C -2.759 0.396 -0.825
C -2.376 -0.828 -0.467
C -1.853 -1.169 0.886
S -0.137 -1.767 0.832
C 0.664 -0.319 0.273
C 1.965 -0.250 -0.028
C 2.613 1.025 -0.457
O 3.619 1.450 0.457
H -2.730 1.221 -0.124
H -3.119 0.602 -1.822
H -2.406 -1.639 -1.185
H -2.405 -1.997 1.329
H -1.916 -0.318 1.563
H 0.031 0.556 0.176
H 2.601 -1.123 0.059
H 1.852 1.800 -0.590
H 3.131 0.898 -1.406
H 3.224 1.459 1.333